Computed enthalpies of homolysis (isolated molecules, 298.15 K, some bonds left out, ±2 kJ/mol)

**ONC1CCCCCC1**

bond	radicals formed	enthalpy of homolysis (kJ/mol)
C-H	ONC1[CH]CCCCC1 + hydrogen atom, [H]	406.2
C-H	ONC1C[CH]CCCC1 + hydrogen atom, [H]	405.3
C-H	ONC1CC[CH]CCC1 + hydrogen atom, [H]	404.1
C-H	ON[C]1CCCCCC1 + hydrogen atom, [H]	385.6
N-H	O[N]C1CCCCCC1 + hydrogen atom, [H]	342.3
O-H	[O]NC1CCCCCC1 + hydrogen atom, [H]	313.6
C-N	[NH]O + [CH]1CCCCCC1	287.6
N-O	hydroxyl radical, [OH] + [NH]C1CCCCCC1	267.3

**C=CC(Cl)S(C)=O**

bond	radicals formed	enthalpy of homolysis (kJ/mol)
C-H	[CH]=CC(Cl)S(C)=O + hydrogen atom, [H]	469.2
C-H	C=[C]C(Cl)S(C)=O + hydrogen atom, [H]	458.3
C-H	[CH2]S(=O)C(Cl)C=C + hydrogen atom, [H]	426.1
C-C	vinyl radical, [CH]=C + CS(=O)[CH]Cl	415.0
C-H	C=C[C](Cl)S(C)=O + hydrogen atom, [H]	347.7
C-Cl	C=C[CH]S(C)=O + chlorine atom, [Cl]	285.5
C-S	C=CC(Cl)[S]=O + methyl radical, [CH3]	232.1
C-S	C=C[CH]Cl + C[S]=O	153.7

**CCc1cncc(OC(C)=O)c1**

bond	radicals formed	enthalpy of homolysis (kJ/mol)
C-H	CCc1[c]c(OC(C)=O)cnc1 + hydrogen atom, [H]	470.0
C-H	CCc1cn[c]c(OC(C)=O)c1 + hydrogen atom, [H]	451.6
C-H	CCc1[c]ncc(OC(C)=O)c1 + hydrogen atom, [H]	450.7
C-C	ethyl radical, [CH2]C + CC(=O)Oc1c[c]cnc1	430.9
C-H	[CH2]Cc1cncc(OC(C)=O)c1 + hydrogen atom, [H]	424.3
C-O	CCc1c[c]cnc1 + CC([O])=O	415.0
C-H	[CH2]C(=O)Oc1cncc(CC)c1 + hydrogen atom, [H]	412.4
C-C	CCc1cncc(O[C]=O)c1 + methyl radical, [CH3]	391.1
C-H	C[CH]c1cncc(OC(C)=O)c1 + hydrogen atom, [H]	365.5
C-C	methyl radical, [CH3] + [CH2]c1cncc(OC(C)=O)c1	325.1
C-O	CCc1cncc([O])c1 + acetyl radical, C[C]=O	318.3

**C#CCCC(C)O[N+](=O)[O-]**

bond	radicals formed	enthalpy of homolysis (kJ/mol)
C-H	[C]#CCCC(C)O[N+](=O)[O-] + hydrogen atom, [H]	558.2
C-C	[C]#C + [CH2]CC(C)O[N+](=O)[O-]	526.2
C-H	C#CCCC([CH2])O[N+](=O)[O-] + hydrogen atom, [H]	430.5
C-H	C#CC[CH]C(C)O[N+](=O)[O-] + hydrogen atom, [H]	422.3
C-H	C#C[CH]CC(C)O[N+](=O)[O-] + hydrogen atom, [H]	376.6
C-O	C#CCC[CH]C + [O][N+](=O)[O-]	355.5
C-C	C#C[CH2] + [CH2]C(C)O[N+](=O)[O-]	334.6
N-O	C#CCCC(C)[O] + O=[N+][O-]	176.3

**Brc1cc[nH]n1**

bond	radicals formed	enthalpy of homolysis (kJ/mol)
C-H	Brc1[c]c[nH]n1 + hydrogen atom, [H]	510.7
C-H	Brc1c[c][nH]n1 + hydrogen atom, [H]	500.2
N-H	BrC1=N[N]C=C1 + hydrogen atom, [H]	441.5
C-Br	bromine atom, [Br] + [c]1cc[nH]n1	354.5

**COC=CC(=O)OC**

bond	radicals formed	enthalpy of homolysis (kJ/mol)
C-H	COC=[C]C(=O)OC + hydrogen atom, [H]	477.0
C-H	CO[C]=CC(=O)OC + hydrogen atom, [H]	469.6
C-C	[CH]=COC + CO[C]=O	456.9
C-O	methoxy radical, C[O] + [CH]=CC(=O)OC	438.4
C-H	[CH2]OC=CC(=O)OC + hydrogen atom, [H]	415.8
C-H	[CH2]OC(=O)C=COC + hydrogen atom, [H]	413.5
C-O	COC=C[C]=O + methoxy radical, C[O]	412.9
C-O	COC=CC([O])=O + methyl radical, [CH3]	365.8
C-O	methyl radical, [CH3] + COC(=O)C=C[O]	277.9